Geometry (calculated, gas phase, Å, at the energy minimum):

C[C@H]1CC[C@@H](C=O)[C@H]2C[C@@H]2[C@@H]1S(C)(=O)=O, C11H18O3S:

Rotational constants (GHz): 0.965, 0.409, 0.336

33
C[C@H]1CC[C@@H](C=O)[C@H]2C[C@@H]2[C@@H]1S(C)(=O)=O
C 0.9530 -0.1359 -1.3119
H -1.7387 -0.5055 0.8687
H -1.6508 1.6194 2.4984
H -3.8902 1.0538 -1.8638
C 1.2305 -0.0773 1.5716
H 0.8839 0.9414 -1.3936
O -2.7076 2.1311 0.4785
H 2.6571 1.0999 0.4783
C -3.2759 0.3484 -1.3091
H 3.0971 -0.2272 -1.4286
C 2.4076 -2.0874 -0.7861
H -0.9648 0.1183 3.1390
H -0.0724 1.6296 3.2919
O -1.2565 1.9775 -1.5209
C -0.2384 -0.7502 -0.6574
H 0.0788 -1.7956 -2.5712
H 3.2975 -0.4057 1.1116
C 2.4338 0.0383 0.6148
C -0.0363 0.7776 1.3059
H -0.6521 -0.1371 -2.7933
H 1.6009 0.2506 2.5453
H -3.8707 -0.1557 -0.5527
H -2.8031 -0.3607 -1.9818
S -2.0426 1.3281 -0.5068
H 0.2842 1.7270 0.8647
H -0.0255 -1.7140 -0.2107
C -1.0238 0.1052 0.3092
C 2.2909 -0.5878 -0.7784
C -0.7301 1.0595 2.6367
O 2.4865 -2.7811 0.2003
C -0.0894 -0.8092 -2.1628
H 0.9558 -1.1254 1.7051
H 2.4111 -2.5500 -1.7910

C[C@H]1CC[C@H](CC[C@H](C)N[C@H]2CCCS2)C1, C14H27NS:

Rotational constants (GHz): 1.325, 0.144, 0.132

43
C[C@H]1CC[C@H](CC[C@H](C)N[C@H]2CCCS2)C1
H -0.1140 -1.3996 -3.2421
H 3.5055 1.6625 4.7264
C 0.2331 -0.1670 0.8554
H -3.4877 -0.2655 -5.2466
C -2.2508 -1.6961 -3.1357
H 0.7135 -1.0451 5.3811
H -0.7058 -0.6834 0.6490
C 0.4068 0.9681 -0.1432
H 0.1203 2.4790 -2.4692
C -2.5360 -2.0923 -4.5723
H -1.7415 -2.7443 -4.9398
H 1.0338 -0.9010 0.7080
H 1.3445 1.4934 0.0540
H 0.9096 1.3369 -3.5579
H -2.3761 -0.9571 -6.4360
H -2.0843 -2.5505 -2.4808
H 2.7574 0.8093 6.0763
H -0.5127 1.0634 2.4294
C -0.0171 -0.8168 3.3154
C -2.5451 -0.7960 -5.3743
C 2.5613 1.2753 5.1102
S -1.1866 0.2115 -4.6997
H -3.0900 -1.1238 -2.7314
C 1.6164 0.8980 2.7543
H -1.0777 -1.0547 3.3934
H 1.8130 2.0367 -2.2162
H 0.5056 -1.7279 3.0079
H -1.6201 0.6507 -1.8614
H -0.3926 1.7059 -0.0047
H 2.6203 -0.5473 3.9978
C 0.8367 1.6569 -2.5196
C -1.0181 -0.8002 -3.1323
H -0.0293 0.5127 5.0127
C 0.5959 -0.2882 4.6055
H 1.1286 -0.3013 -1.6992
H -3.4821 -2.6240 -4.6733
H 1.8941 2.1235 5.2741
C 0.4072 0.5164 -1.6000
H 2.4062 0.6646 2.0372
C 0.2618 0.2996 2.3025
H 1.5622 1.9862 2.8194
C 1.9327 0.2918 4.1391
N -0.8989 -0.0600 -1.9134

C[C@H]1CC[C@H](CC[C@@H](C)N[C@H]2CCCS2)C1, C14H27NS:

Rotational constants (GHz): 0.859, 0.172, 0.155

43
C[C@H]1CC[C@H](CC[C@@H](C)N[C@H]2CCCS2)C1
H -1.2333 1.3446 -3.3369
C -4.7060 -1.6612 -2.5523
C 3.0721 1.6162 -0.5648
H -0.2017 -0.8794 -0.7976
H -2.7909 -0.5100 -4.4802
H 1.4253 -1.8840 4.2290
H -3.8128 0.0320 -0.7514
H 3.6346 0.6762 1.9566
H 2.6594 -0.2929 5.6062
C 1.9102 0.7721 -0.0659
H -5.3916 -0.8213 -2.4258
C -1.5429 0.3923 -2.9085
H 1.2742 0.7441 3.8458
H -2.0834 1.4810 -1.1274
C 2.4657 -1.6998 3.9639
C 2.3574 0.7101 3.6987
C 0.6367 1.1006 -0.8354
H 0.3381 2.1255 -0.5930
C 2.9554 -0.3876 4.5613
C -0.5195 0.1443 -0.5710
H -3.6133 0.6759 -3.4633
H 2.1427 -0.2903 -0.2405
H 2.8404 2.6741 -0.4420
H -0.7913 0.1518 0.4887
C -3.2688 -1.1868 -2.4442
S 2.6170 -1.5002 2.1612
C -1.7669 0.4665 -1.3842
H -4.9037 -2.1139 -3.5241
H -4.9380 -2.4000 -1.7847
H 3.0618 -2.5549 4.2728
H 3.9920 1.4031 -0.0224
H 4.0447 -0.3486 4.5125
H -2.6777 -1.2410 -0.3348
N 1.6923 1.0115 1.3625
H -0.7542 -0.3356 -3.1241
H 0.7630 0.6981 1.6151
H 3.2565 1.4159 -1.6201
C 2.6296 0.3705 2.2387
H -2.5999 -2.0434 -2.5784
C -2.8662 -0.1241 -3.4635
C -2.9351 -0.5130 -1.1060
H 0.8748 1.0838 -1.9013
H 2.7533 1.6979 3.9308

C[C@H]1CC[C@H](CC[C@@H](C)N[C@@H]2CCCS2)C1, C14H27NS:

Rotational constants (GHz): 0.772, 0.187, 0.164

43
C[C@H]1CC[C@H](CC[C@@H](C)N[C@@H]2CCCS2)C1
H -0.2142 -1.8382 0.7332
C -0.2251 -2.6082 2.7541
H 2.1345 1.0307 -0.7933
H -2.4188 1.1681 -0.5874
H -0.7284 3.3536 -3.7831
H -3.5491 3.1940 -3.8098
C -0.4132 2.0769 -0.6394
H 1.9987 -1.3662 -0.3075
H -1.1700 -4.4310 3.4773
C 1.5878 0.6988 0.0942
H 1.0875 -5.0879 2.8170
S 1.2092 -3.7815 0.7861
C 2.1465 -0.6562 0.5172
C 0.2185 2.5508 -1.9674
H -0.1421 -0.0224 -0.9730
C 3.6368 -0.5559 0.7959
H 2.1451 -1.5104 2.3747
H -3.5905 3.9472 -2.2141
H 1.0934 3.1821 -1.8182
H -1.5772 -3.9941 1.8152
C 0.0942 0.7112 -0.1921
H 1.8025 1.4180 0.8910
H -2.0124 1.4375 -2.9398
H -2.4088 2.9047 -0.3261
C 0.4944 -2.1934 1.4782
H -0.4429 0.4067 0.7092
C -0.9134 3.2507 -2.7137
H -1.0753 4.2529 -2.3044
N 1.4597 -1.1607 1.7166
H -0.1712 2.7963 0.1470
H -4.2903 2.3464 -2.4529
H 4.0554 -1.5371 1.0204
C -2.1248 2.3794 -2.3921
H 3.8132 0.1027 1.6485
H -0.9959 -1.8791 3.0014
H 4.1660 -0.1446 -0.0622
H 0.5419 1.6785 -2.5436
C -1.9401 2.0988 -0.8962
C -3.4654 2.9989 -2.7405
H 0.5018 -2.6123 3.5712
C -0.7733 -4.0103 2.5530
C 0.3884 -4.8384 2.0197
H 0.0671 -5.7573 1.5357

C[C@H]1CC[C@@H](CCCc2cccc3c2NCO3)C[C@@H](C(F)F)C1, C19H27F2NO:

Rotational constants (GHz): 0.289, 0.238, 0.220

50
C[C@H]1CC[C@@H](CCCc2cccc3c2NCO3)C[C@@H](C(F)F)C1
H 0.6321 -3.1633 -0.2358
H 0.3319 -0.6257 -2.8539
C 0.3351 0.6827 2.6920
H 1.0598 -1.7320 -1.7077
C 1.4469 0.3166 -1.2458
H 1.1061 1.9541 -2.6016
H 3.4503 -0.5004 2.3895
C 0.2607 -1.6446 2.0075
C -0.4961 -2.8722 1.5781
C -0.4145 -3.1924 0.0776
H 1.6514 2.4255 -1.0046
H -1.6484 3.9042 -0.9802
H 0.0683 4.1334 -0.6353
H -1.3311 -2.7698 -1.8206
N -1.7730 -0.1635 2.3762
H -2.2908 -2.2937 -0.4373
C -1.8075 1.1133 3.0699
H -0.4802 3.9348 -2.3009
H 2.8878 0.2256 -2.8892
H -1.9598 0.9440 4.1371
H -1.0513 1.3501 -3.0823
C -0.4644 2.0946 -1.1638
C 0.5305 -0.7829 -1.7878
H -1.5423 -2.7722 1.8746
C 2.8394 0.1406 -1.8018
C 0.9813 1.7447 -1.5314
H -2.3760 1.9974 -2.1557
O -0.5098 1.7339 2.9181
C 1.6639 -1.6216 2.0394
H -0.5831 -0.4563 -0.0211
H -0.6442 1.8094 -0.1205
C 1.7131 0.7166 2.7105
C -0.6414 3.6059 -1.2719
H -2.3055 -0.5556 -2.5006
H -2.5648 1.7813 2.6721
H 2.2528 1.6182 2.9568
F 3.3462 -1.0790 -1.4621
C -0.7881 -0.8652 -1.0099
F 3.6911 1.0658 -1.2780
H -2.7159 0.0559 -0.9174
H 2.2078 -2.5214 1.7822
H -2.1290 -0.0781 1.4299
H 1.5374 0.1786 -0.1635
C -1.4753 1.3848 -2.0747
H -0.0906 -3.7250 2.1264
C -1.8947 -0.0211 -1.6384
C 2.3699 -0.4751 2.3831
H -0.7420 -4.2253 -0.0565
C -0.3757 -0.4682 2.3597
C -1.2682 -2.3069 -0.8305

C[C@H]1CC[C@H](CCO)[C@H](Cl)C1, C9H17ClO:

Rotational constants (GHz): 1.442, 0.604, 0.536

28
C[C@H]1CC[C@H](CCO)[C@H](Cl)C1
H 1.3821 1.1045 -1.0805
H 3.0498 -2.4571 1.9542
H -1.4454 2.0195 -0.4531
H 1.5374 0.3904 1.2221
H -2.0573 -0.3884 0.2796
H -0.2288 3.5424 -2.0001
H 1.0462 -2.8327 3.0229
C 0.0330 -0.8708 0.3305
H -0.4758 -0.1678 -2.3261
H -0.8984 -1.6079 2.1258
H 0.7896 -1.2360 -0.3724
H 0.1869 2.1711 -3.0291
H -2.1471 0.3203 -2.0945
C -0.7032 1.6069 -1.1429
C -1.2903 -0.7384 -0.4167
H -1.6028 -1.7250 -0.7645
C -0.5537 2.5534 -2.3238
O 2.2660 -2.3077 1.4244
C -1.1833 0.2293 -1.5892
H 0.9508 2.4479 -0.0265
H -1.4973 2.6650 -2.8582
C 1.1773 -2.0243 2.2997
H 1.3643 -1.1024 2.8577
Cl -0.4745 1.1828 2.0899
C -0.0758 -1.8859 1.4639
H -0.3211 -2.8569 1.0287
C 0.6160 1.4752 -0.3896
C 0.5550 0.4927 0.7682